Conformers, calculated (isolated molecules, atoms numbered as in the SMILES, hydrogens last, from a machine-learned potential, ±0.4 kJ/mol)

**CN(/C=N/O)COc1cc(N)c2[nH]cnc2n1**

{"conformer": "1", "shape": "C1-N2-C3-N4 6°; C3-N4-O5-H22 177°; C1-N2-C6-O7 62°; N2-C6-O7-C8 84°; C6-O7-C8-C9 -170°", "delta_e_kj_per_mol": 0.0}
{"conformer": "2", "shape": "C1-N2-C3-N4 6°; C3-N4-O5-H22 178°; C1-N2-C6-O7 80°; N2-C6-O7-C8 -92°; C6-O7-C8-C9 176°", "delta_e_kj_per_mol": 1.1}
{"conformer": "3", "shape": "C1-N2-C3-N4 -6°; C3-N4-O5-H22 -179°; C1-N2-C6-O7 -83°; N2-C6-O7-C8 88°; C6-O7-C8-C9 -174°", "delta_e_kj_per_mol": 1.3}
{"conformer": "4", "shape": "C1-N2-C3-N4 -8°; C3-N4-O5-H22 -178°; C1-N2-C6-O7 -70°; N2-C6-O7-C8 178°; C6-O7-C8-C9 180°", "delta_e_kj_per_mol": 1.6}

**CN(/C=N\O)c1ccccc1CCOC(=O)c1nnn(C#N)c1Cl**

{"conformer": "1", "shape": "C1-N2-C3-N4 -56°; C3-N4-O5-H29 -167°; C1-N2-C6-C7 -19°; C10-C11-C12-C13 82°; C11-C12-C13-O14 64°", "delta_e_kj_per_mol": 0.0}
{"conformer": "2", "shape": "C1-N2-C3-N4 46°; C3-N4-O5-H29 -179°; C1-N2-C6-C7 24°; C10-C11-C12-C13 -90°; C11-C12-C13-O14 -86°", "delta_e_kj_per_mol": 4.6}
{"conformer": "3", "shape": "C1-N2-C3-N4 24°; C3-N4-O5-H29 180°; C1-N2-C6-C7 97°; C10-C11-C12-C13 97°; C11-C12-C13-O14 -180°", "delta_e_kj_per_mol": 12.0}

**CN(/C=N/O)c1cnc(NS(=O)(=O)c2cc([P@@](C)CN)ns2)cn1**

{"conformer": "1", "shape": "C1-N2-C3-N4 0°; C3-N4-O5-H29 180°; C1-N2-C6-C7 2°; N8-C9-N10-S11 -105°; C9-N10-S11-O12 163°", "delta_e_kj_per_mol": 0.0}
{"conformer": "2", "shape": "C1-N2-C3-N4 0°; C3-N4-O5-H29 -178°; C1-N2-C6-C7 0°; N8-C9-N10-S11 118°; C9-N10-S11-O12 64°", "delta_e_kj_per_mol": 6.8}
{"conformer": "3", "shape": "C1-N2-C3-N4 -1°; C3-N4-O5-H29 180°; C1-N2-C6-C7 0°; N8-C9-N10-S11 -117°; C9-N10-S11-O12 170°", "delta_e_kj_per_mol": 7.4}
{"conformer": "4", "shape": "C1-N2-C3-N4 0°; C3-N4-O5-H29 180°; C1-N2-C6-C7 1°; N8-C9-N10-S11 47°; C9-N10-S11-O12 164°", "delta_e_kj_per_mol": 15.3}
{"conformer": "5", "shape": "C1-N2-C3-N4 -8°; C3-N4-O5-H29 -179°; C1-N2-C6-C7 165°; N8-C9-N10-S11 116°; C9-N10-S11-O12 58°", "delta_e_kj_per_mol": 17.0}

**CN(/C=N/c1nc[nH]n1)[C@@H](c1nccc(S)c1NN)[Si](C)(C)C**

{"conformer": "1", "shape": "C1-N2-C3-N4 172°; C3-N4-C5-N6 -16°; C1-N2-C10-C11 -89°; N2-C10-C11-N12 71°; C14-C15-S16-H33 -156°; hydrogen bond N18-H···N4 2.18 Å", "delta_e_kj_per_mol": 0.0}
{"conformer": "2", "shape": "C1-N2-C3-N4 170°; C3-N4-C5-N6 -158°; C1-N2-C10-C11 -57°; N2-C10-C11-N12 97°; C14-C15-S16-H33 -160°; hydrogen bond N18-H···N4 2.14 Å", "delta_e_kj_per_mol": 19.3}
{"conformer": "3", "shape": "C1-N2-C3-N4 -3°; C3-N4-C5-N6 2°; C1-N2-C10-C11 129°; N2-C10-C11-N12 117°; C14-C15-S16-H33 161°", "delta_e_kj_per_mol": 22.7}
{"conformer": "4", "shape": "C1-N2-C3-N4 3°; C3-N4-C5-N6 -10°; C1-N2-C10-C11 -57°; N2-C10-C11-N12 118°; C14-C15-S16-H33 156°", "delta_e_kj_per_mol": 27.1}
{"conformer": "5", "shape": "C1-N2-C3-N4 3°; C3-N4-C5-N6 -155°; C1-N2-C10-C11 -44°; N2-C10-C11-N12 115°; C14-C15-S16-H33 157°", "delta_e_kj_per_mol": 35.8}